# Enthalpies of homolysis of O=C(O)Cc1cc(-c2ccc(Cl)cc2)no1 (calculated, gas phase, 298.15 K, ±0.6 kcal/mol)

bond	radicals formed	enthalpy of homolysis (kcal/mol)
C-C	O=[C]O + [CH2]c1cc(-c2ccc(Cl)cc2)no1	78.7
C-H	O=C(O)[CH]c1cc(-c2ccc(Cl)cc2)no1 + [H]	83.3
C-Cl	O=C(O)Cc1cc(-c2cc[c]cc2)no1 + [Cl]	97.1
C-C	[CH2]C(=O)O + Clc1ccc(-c2c[c]on2)cc1	106.4
C-O	O=[C]Cc1cc(-c2ccc(Cl)cc2)no1 + [OH]	110.1
O-H	[O]C(=O)Cc1cc(-c2ccc(Cl)cc2)no1 + [H]	111.0
C-H	O=C(O)Cc1cc(-c2[c]cc(Cl)cc2)no1 + [H]	113.7
C-H	O=C(O)Cc1cc(-c2c[c]c(Cl)cc2)no1 + [H]	114.6
C-H	O=C(O)Cc1[c]c(-c2ccc(Cl)cc2)no1 + [H]	121.4
C-C	O=C(O)Cc1c[c]no1 + Clc1cc[c]cc1	124.1